A distorted molecule: calculated positions (Å) and forces (eV/Å, ±0.009); atoms in the order of the SMILES, hydrogens last

CN(C)c1ccc(C(N)=O)[nH]1

Energy above the relaxed shape: 9.436 eV

atom	x (Å)	y (Å)	z (Å)	Fx (eV/Å)	Fy (eV/Å)	Fz (eV/Å)
C1	0.464	-1.417	2.470	-4.818	-3.276	1.846
N2	-0.049	-0.225	1.773	1.089	-4.612	3.292
C3	0.644	0.869	2.392	-5.791	2.961	1.267
C4	-0.274	-0.561	0.412	2.195	12.096	8.934
C5	0.063	-1.482	-0.343	0.643	-7.703	-3.180
C6	-0.110	-1.082	-1.650	0.572	-3.788	-6.221
C7	-0.346	0.161	-1.579	0.635	12.718	0.562
C8	-0.489	1.643	-2.508	2.837	-23.023	-9.366
N9	-0.615	1.136	-4.077	3.293	-5.965	9.108
O10	-0.775	2.602	-2.199	-3.894	17.437	6.316
N11	-0.146	0.717	-0.172	-2.316	-2.603	-6.870
H12	1.367	-1.947	2.289	1.448	0.447	-1.239
H13	0.481	-1.378	3.653	-0.637	0.358	-2.363
H14	-0.400	-2.329	2.117	2.330	2.285	1.466
H15	0.525	0.840	3.506	0.388	-0.559	-1.113
H16	1.526	1.186	2.108	5.383	0.058	-1.510
H17	0.177	1.915	2.211	-0.455	-1.541	-0.034
H18	0.339	-2.431	-0.041	0.312	-1.659	0.553
H19	-0.044	-1.533	-2.766	-0.048	0.311	3.291
H20	-0.833	1.817	-4.593	-2.607	5.953	-5.535
H21	-0.851	0.133	-4.179	0.097	1.739	-0.185
H22	-0.234	1.749	-0.103	-0.658	-1.633	0.983